# Reaction thermochemistry, computed (gas phase, 298.15 K, from a machine-learned potential, ±3 kJ/mol)

{"reaction": "NC(=O)CC(=O)CCl + C = CCCl + NC(=O)CC=O", "heat_of_reaction_kj_per_mol": 22.0, "gibbs_energy_of_reaction_kj_per_mol": 12.7, "log10_k": -2.2}
{"reaction": "O=C(O)c1cc(F)no1 + ClCl = O=C(O)c1onc(F)c1Cl + Cl", "heat_of_reaction_kj_per_mol": -90.3, "gibbs_energy_of_reaction_kj_per_mol": -88.5, "log10_k": 15.5}
{"reaction": "OC1CN(F)CCO1 + ClCl = OC1CN(F)C(Cl)CO1 + Cl", "heat_of_reaction_kj_per_mol": -121.6, "gibbs_energy_of_reaction_kj_per_mol": -120.2, "log10_k": 21.1}